Geometry and vibrations (calculated, gas phase, Å, at the energy minimum)

O=S(=O)(N[C@@H]1CO[C@@H]2CCN[C@H]2C1)[C@H]1CC[C@H](CO)C1, C13H24N2O4S

Vibrational wavenumbers, cm⁻¹: 28, 47, 49, 63, 74, 76, 108, 122, 158, 178, 190, 204, 223, 259, 274, 284, 316, 344, 367, 380, 383, 425, 432, 458, 480, 497, 505, 537, 548, 573, 620, 633, 665, 726, 808, 820, 852, 857, 861, 870, 894, 900, 924, 934, 942, 946, 958, 965, 998, 1007, 1026, 1041, 1049, 1060, 1078, 1106, 1108, 1118, 1121, 1124, 1154, 1160, 1178, 1181, 1183, 1199, 1208, 1233, 1240, 1249, 1254, 1277, 1281, 1285, 1298, 1301, 1306, 1308, 1327, 1329, 1341, 1351, 1363, 1364, 1373, 1386, 1390, 1393, 1400, 1416, 1419, 1431, 1456, 1470, 1490, 1497, 1500, 1502, 1505, 1512, 1520, 1536, 2929, 2987, 3006, 3016, 3024, 3043, 3045, 3048, 3063, 3066, 3072, 3077, 3087, 3089, 3093, 3106, 3109, 3130, 3131, 3133, 3137, 3526, 3604, 3838
Zero-point energy: 240.9 kcal/mol
Entropy at 298.15 K (vibrations below 60 cm^-1 counted as 60): 595.7 J/(mol K)
Rotational constants (GHz): 0.415, 0.263, 0.179

44
O=S(=O)(N[C@@H]1CO[C@@H]2CCN[C@H]2C1)[C@H]1CC[C@H](CO)C1
S -1.42 1.81 1.57
H -4.08 0.09 -1.82
H 0.51 -2.16 1.82
H 1.92 -0.90 3.63
H -2.11 -0.03 0.37
H -0.54 -1.23 0.77
C 0.40 -1.20 1.32
H -3.36 2.64 -0.36
H -0.20 0.69 -1.08
H -3.99 1.72 -2.45
H -2.52 -1.13 -3.26
C -3.49 1.01 -1.80
H 3.87 -2.58 -1.16
H -4.20 1.23 0.28
O -0.50 -1.12 -2.80
O 2.81 0.21 2.13
O -2.23 1.35 2.66
O -1.27 3.20 1.28
H -0.37 -0.27 3.13
H 1.48 0.02 -0.08
C -1.84 -0.77 -2.49
H -0.95 2.29 -1.23
N 0.08 1.25 1.82
H -0.29 -0.76 -3.66
C -1.15 1.22 -1.12
C 1.75 0.02 3.06
H 1.29 -2.03 -1.31
C 0.39 -0.07 2.37
H 4.07 0.20 -0.11
H 0.80 1.72 1.29
H 2.93 -1.82 1.83
H 3.31 -1.08 -1.90
C 2.85 -0.89 1.25
C 1.59 -0.97 0.41
H -1.81 1.24 -3.19
C -2.04 0.72 -2.26
C -3.39 1.55 -0.36
H 4.88 -1.23 0.52
C -2.03 1.02 0.11
N 1.93 -2.01 -0.53
C 3.31 -1.67 -0.97
H -2.08 -1.32 -1.57
H 1.77 0.87 3.73
C 3.93 -0.84 0.18

O=S(=O)(N[C@@H]1CO[C@@H]2SCC[C@H]2C1)c1nc2c(s1)CCS2, C12H16N2O3S4

Vibrational wavenumbers, cm⁻¹: 21, 33, 43, 54, 78, 106, 130, 157, 166, 184, 198, 200, 245, 254, 270, 304, 334, 344, 373, 398, 404, 448, 455, 467, 477, 494, 505, 529, 540, 545, 597, 611, 661, 677, 691, 692, 720, 727, 816, 850, 854, 867, 897, 919, 920, 956, 961, 972, 982, 1010, 1023, 1042, 1074, 1091, 1102, 1117, 1133, 1151, 1153, 1173, 1191, 1202, 1206, 1214, 1216, 1270, 1288, 1294, 1297, 1299, 1321, 1329, 1334, 1355, 1359, 1370, 1387, 1407, 1410, 1426, 1428, 1460, 1478, 1487, 1492, 1494, 1501, 1504, 1516, 2974, 3012, 3030, 3032, 3039, 3049, 3067, 3070, 3088, 3091, 3098, 3107, 3129, 3133, 3143, 3562
Zero-point energy: 179.2 kcal/mol
Entropy at 298.15 K (vibrations below 60 cm^-1 counted as 60): 593.1 J/(mol K)
Rotational constants (GHz): 0.288, 0.217, 0.141

37
O=S(=O)(N[C@@H]1CO[C@@H]2SCC[C@H]2C1)c1nc2c(s1)CCS2
O -0.11 3.86 -1.51
C -1.61 -2.69 -3.01
H 1.11 1.71 3.68
H -0.72 2.51 2.28
H 1.78 -0.33 3.10
H -1.61 -3.26 -2.08
N -0.16 0.68 -1.84
H 1.23 0.16 0.17
H 1.67 3.11 2.74
C -1.09 1.48 -1.39
C -0.29 0.48 1.63
H -1.15 0.38 0.95
H 2.53 -3.19 0.76
H -0.61 0.09 2.60
S -0.72 3.00 -0.55
C -0.76 -0.42 -2.35
C 0.92 -0.27 1.12
C 1.34 2.07 2.68
O -1.92 3.34 0.13
S -0.01 -1.81 -3.12
C -2.12 -0.48 -2.30
H 0.16 -2.06 0.15
C 2.30 -2.16 0.54
H 2.46 -1.97 -0.52
H -3.03 -1.38 -4.01
O 2.42 1.34 2.12
H -1.68 -3.38 -3.85
H -3.62 -2.05 -2.49
S -2.72 0.94 -1.57
C -2.74 -1.65 -3.00
S 3.42 -1.09 1.52
N 0.40 2.65 0.55
C 0.87 -1.77 0.93
H 0.58 -2.27 1.86
H 1.32 2.49 0.16
C 2.07 -0.03 2.09
C 0.09 1.96 1.81